## Effects of one substituent (computed, gas phase, 298.15 K, from a machine-learned potential, ±2 kJ/mol)

### Bond dissociation enthalpy

| substituent | molecule | product | bond dissociation enthalpy (kJ/mol) |
| --- | --- | --- | --- |
| methoxy | COCC(=N)P(C)C | CO[CH]C(=N)P(C)C + [H] | 348 |
| 4-pyridyl | CP(C)C(=N)Cc1ccncc1 | CP(C)C(=N)[CH]c1ccncc1 + [H] | 355 |
| cyano | CP(C)C(=N)CC#N | CP(C)C(=N)[CH]C#N + [H] | 359 |
| chloro | CP(C)C(=N)CCl | CP(C)C(=N)[CH]Cl + [H] | 364 |
| fluoro | CP(C)C(=N)CF | CP(C)C(=N)[CH]F + [H] | 371 |
| fluoromethyl | CP(C)C(=N)CCF | CP(C)C(=N)[CH]CF + [H] | 378 |
| H | CC(=N)P(C)C | [CH2]C(=N)P(C)C + [H] | 386 |

### Proton affinity

| substituent | molecule | product | proton affinity (kJ/mol) |
| --- | --- | --- | --- |
| nitro | CC(C)(C)c1ccnc([N+](=O)[O-])n1 | CC(C)(C)c1ccnc([N+](=O)[O-])[nH+]1 | 878 |
| methylsulfonyl | CC(C)(C)c1ccnc(S(C)(=O)=O)n1 | CC(C)(C)c1ccnc(S(C)(=O)=O)[nH+]1 | 910 |
| mercapto | CC(C)(C)c1ccnc(S)n1 | CC(C)(C)c1ccnc(S)[nH+]1 | 922 |
| H | CC(C)(C)c1ccncn1 | CC(C)(C)c1ccnc[nH+]1 | 925 |
| ethynyl | C#Cc1nccc(C(C)(C)C)n1 | C#Cc1nccc(C(C)(C)C)[nH+]1 | 927 |
| acetoxy | CC(=O)Oc1nccc(C(C)(C)C)n1 | CC(=O)Oc1nccc(C(C)(C)C)[nH+]1 | 939 |
| methylthio | CSc1nccc(C(C)(C)C)n1 | CSc1nccc(C(C)(C)C)[nH+]1 | 942 |
| cyclopropyl | CC(C)(C)c1ccnc(C2CC2)n1 | CC(C)(C)c1ccnc(C2CC2)[nH+]1 | 942 |
| amino | CC(C)(C)c1ccnc(N)n1 | CC(C)(C)c1ccnc(N)[nH+]1 | 943 |
| methoxy | COc1nccc(C(C)(C)C)n1 | COc1nccc(C(C)(C)C)[nH+]1 | 948 |
| carbamoyl | CC(C)(C)c1ccnc(C(N)=O)n1 | CC(C)(C)c1ccnc(C(N)=O)[nH+]1 | 952 |